## Calculated bond dissociation enthalpies (gas phase, 298.15 K, ±2 kJ/mol)

### COCC(=O)Nc1cccc(C)c1

bond	radicals formed	bond dissociation enthalpy (kJ/mol)
C-N	COCC([NH])=O + Cc1c[c]ccc1	477
C-H	COCC(=O)Nc1[c]ccc(C)c1 + hydrogen atom, [H]	475
C-H	COCC(=O)Nc1cc[c]c(C)c1 + hydrogen atom, [H]	474
C-H	COCC(=O)Nc1[c]c(C)ccc1 + hydrogen atom, [H]	474
C-H	COCC(=O)Nc1c[c]cc(C)c1 + hydrogen atom, [H]	471
C-C	COCC(=O)Nc1c[c]ccc1 + methyl radical, [CH3]	432
N-H	COCC(=O)[N]c1cccc(C)c1 + hydrogen atom, [H]	417
C-H	[CH2]OCC(=O)Nc1cccc(C)c1 + hydrogen atom, [H]	407
C-H	[CH2]c1cccc(NC(=O)COC)c1 + hydrogen atom, [H]	376
C-H	CO[CH]C(=O)Nc1cccc(C)c1 + hydrogen atom, [H]	372
C-N	COC[C]=O + Cc1cccc([NH])c1	361
C-C	[CH2]OC + Cc1cccc(N[C]=O)c1	357
C-O	methyl radical, [CH3] + Cc1cccc(NC(=O)C[O])c1	351
C-O	methoxy radical, C[O] + [CH2]C(=O)Nc1cccc(C)c1	347

### COCC(=O)Nc1cccc(C2CC2)c1

bond	radicals formed	bond dissociation enthalpy (kJ/mol)
C-N	COCC([NH])=O + [c]1cccc(C2CC2)c1	477
C-H	COCC(=O)Nc1[c]ccc(C2CC2)c1 + hydrogen atom, [H]	476
C-H	COCC(=O)Nc1[c]c(C2CC2)ccc1 + hydrogen atom, [H]	475
C-H	COCC(=O)Nc1cc[c]c(C2CC2)c1 + hydrogen atom, [H]	472
C-C	COCC(=O)Nc1c[c]ccc1 + [CH]1CC1	471
C-H	COCC(=O)Nc1c[c]cc(C2CC2)c1 + hydrogen atom, [H]	471
C-H	COCC(=O)Nc1cccc(C2[CH]C2)c1 + hydrogen atom, [H]	452
N-H	COCC(=O)[N]c1cccc(C2CC2)c1 + hydrogen atom, [H]	416
C-H	COCC(=O)Nc1cccc([C]2CC2)c1 + hydrogen atom, [H]	410
C-H	[CH2]OCC(=O)Nc1cccc(C2CC2)c1 + hydrogen atom, [H]	405
C-H	CO[CH]C(=O)Nc1cccc(C2CC2)c1 + hydrogen atom, [H]	372
C-N	COC[C]=O + [NH]c1cccc(C2CC2)c1	361
C-C	[CH2]OC + O=[C]Nc1cccc(C2CC2)c1	356
C-O	methyl radical, [CH3] + [O]CC(=O)Nc1cccc(C2CC2)c1	350
C-O	methoxy radical, C[O] + [CH2]C(=O)Nc1cccc(C2CC2)c1	347

### COCC(=O)Nc1cccc(CN)c1

bond	radicals formed	bond dissociation enthalpy (kJ/mol)
C-N	COCC([NH])=O + NCc1c[c]ccc1	478
C-H	COCC(=O)Nc1[c]ccc(CN)c1 + hydrogen atom, [H]	475
C-H	COCC(=O)Nc1cc[c]c(CN)c1 + hydrogen atom, [H]	474
C-H	COCC(=O)Nc1[c]c(CN)ccc1 + hydrogen atom, [H]	472
C-H	COCC(=O)Nc1c[c]cc(CN)c1 + hydrogen atom, [H]	471
N-H	COCC(=O)Nc1cccc(C[NH])c1 + hydrogen atom, [H]	418
N-H	COCC(=O)[N]c1cccc(CN)c1 + hydrogen atom, [H]	416
C-H	[CH2]OCC(=O)Nc1cccc(CN)c1 + hydrogen atom, [H]	407
C-C	COCC(=O)Nc1c[c]ccc1 + [CH2]N	399
C-H	CO[CH]C(=O)Nc1cccc(CN)c1 + hydrogen atom, [H]	372
C-N	COC[C]=O + [NH]c1cccc(CN)c1	361
C-C	[CH2]OC + NCc1cccc(N[C]=O)c1	356
C-O	methyl radical, [CH3] + NCc1cccc(NC(=O)C[O])c1	350
C-O	methoxy radical, C[O] + [CH2]C(=O)Nc1cccc(CN)c1	347
C-H	COCC(=O)Nc1cccc([CH]N)c1 + hydrogen atom, [H]	337
C-N	[CH2]c1cccc(NC(=O)COC)c1 + amino radical, [NH2]	308

### COCC(=O)Nc1cccc(CO)c1

bond	radicals formed	bond dissociation enthalpy (kJ/mol)
C-N	COCC([NH])=O + OCc1c[c]ccc1	478
C-H	COCC(=O)Nc1[c]ccc(CO)c1 + hydrogen atom, [H]	475
C-H	COCC(=O)Nc1[c]c(CO)ccc1 + hydrogen atom, [H]	475
C-H	COCC(=O)Nc1cc[c]c(CO)c1 + hydrogen atom, [H]	474
C-H	COCC(=O)Nc1c[c]cc(CO)c1 + hydrogen atom, [H]	471
O-H	COCC(=O)Nc1cccc(C[O])c1 + hydrogen atom, [H]	438
N-H	COCC(=O)[N]c1cccc(CO)c1 + hydrogen atom, [H]	418
C-C	COCC(=O)Nc1c[c]ccc1 + [CH2]O	415
C-H	[CH2]OCC(=O)Nc1cccc(CO)c1 + hydrogen atom, [H]	407
C-H	CO[CH]C(=O)Nc1cccc(CO)c1 + hydrogen atom, [H]	372
C-N	COC[C]=O + [NH]c1cccc(CO)c1	362
C-C	[CH2]OC + O=[C]Nc1cccc(CO)c1	358
C-O	methyl radical, [CH3] + [O]CC(=O)Nc1cccc(CO)c1	351
C-H	COCC(=O)Nc1cccc([CH]O)c1 + hydrogen atom, [H]	349
C-O	methoxy radical, C[O] + [CH2]C(=O)Nc1cccc(CO)c1	347
C-O	[CH2]c1cccc(NC(=O)COC)c1 + hydroxyl radical, [OH]	341

### COCC(=O)Nc1cccc(F)c1

bond	radicals formed	bond dissociation enthalpy (kJ/mol)
C-F	COCC(=O)Nc1c[c]ccc1 + fluorine atom, [F]	530
C-H	COCC(=O)Nc1[c]c(F)ccc1 + hydrogen atom, [H]	486
C-H	COCC(=O)Nc1cc[c]c(F)c1 + hydrogen atom, [H]	485
C-N	COCC([NH])=O + Fc1c[c]ccc1	478
C-H	COCC(=O)Nc1[c]ccc(F)c1 + hydrogen atom, [H]	478
C-H	COCC(=O)Nc1c[c]cc(F)c1 + hydrogen atom, [H]	473
N-H	COCC(=O)[N]c1cccc(F)c1 + hydrogen atom, [H]	433
C-H	[CH2]OCC(=O)Nc1cccc(F)c1 + hydrogen atom, [H]	408
C-H	CO[CH]C(=O)Nc1cccc(F)c1 + hydrogen atom, [H]	372
C-N	COC[C]=O + [NH]c1cccc(F)c1	364
C-C	[CH2]OC + O=[C]Nc1cccc(F)c1	360
C-O	methyl radical, [CH3] + [O]CC(=O)Nc1cccc(F)c1	352
C-O	methoxy radical, C[O] + [CH2]C(=O)Nc1cccc(F)c1	348

### COCC(=O)Nc1cccc(N)c1

bond	radicals formed	bond dissociation enthalpy (kJ/mol)
C-N	COCC([NH])=O + Nc1c[c]ccc1	479
C-H	COCC(=O)Nc1[c]ccc(N)c1 + hydrogen atom, [H]	478
C-H	COCC(=O)Nc1[c]c(N)ccc1 + hydrogen atom, [H]	477
C-H	COCC(=O)Nc1cc[c]c(N)c1 + hydrogen atom, [H]	477
C-H	COCC(=O)Nc1c[c]cc(N)c1 + hydrogen atom, [H]	471
C-N	COCC(=O)Nc1c[c]ccc1 + amino radical, [NH2]	438
N-H	COCC(=O)[N]c1cccc(N)c1 + hydrogen atom, [H]	417
C-H	[CH2]OCC(=O)Nc1cccc(N)c1 + hydrogen atom, [H]	407
N-H	COCC(=O)Nc1cccc([NH])c1 + hydrogen atom, [H]	383
C-H	CO[CH]C(=O)Nc1cccc(N)c1 + hydrogen atom, [H]	372
C-N	COC[C]=O + [NH]c1cccc(N)c1	363
C-C	[CH2]OC + Nc1cccc(N[C]=O)c1	357
C-O	methyl radical, [CH3] + Nc1cccc(NC(=O)C[O])c1	350
C-O	methoxy radical, C[O] + [CH2]C(=O)Nc1cccc(N)c1	347